**Electron affinities of radicals (computed, gas phase, 298.15 K, ±3 kJ/mol)**

| radical | anion | electron affinity (kJ/mol) |
| --- | --- | --- |
| COC(=N)CC[NH] | COC(=N)CC[NH-] | 122 |
| COC(=O)[CH]NC(=O)OCCc1ccccc1 | COC(=O)[CH-]NC(=O)OCCc1ccccc1 | 159 |
| [CH2]C(=O)NC(Cc1ccc(OC)cc1)(OC)OC | [CH2-]C(=O)NC(Cc1ccc(OC)cc1)(OC)OC | 186 |
| [CH2]S(=O)(=O)c1c[nH]c2cc(CO)ccc12 | [CH2-]S(=O)(=O)c1c[nH]c2cc(CO)ccc12 | 222 |
| CS(=O)(=O)c1c[nH]c2cc(C[O])ccc12 | CS(=O)(=O)c1c[nH]c2cc(C[O-])ccc12 | 237 |
| [CH2]C(=O)c1cccnc1CN | [CH2-]C(=O)c1cccnc1CN | 239 |
| COC(=O)C[N]C(=O)OCCc1ccccc1 | COC(=O)C[N-]C(=O)OCCc1ccccc1 | 296 |
| COc1ccc(CC([N]C(C)=O)(OC)OC)cc1 | COc1ccc(CC([N-]C(C)=O)(OC)OC)cc1 | 303 |
| C=C(COC=CB([O])O)C(=O)O | C=C(COC=CB([O-])O)C(=O)O | 310 |
| O=C([N]CCO)NCCl | O=C([N-]CCO)NCCl | 313 |
| CN(C)c1ccc2c(c1)[N]C(C#N)=N2 | CN(C)c1ccc2nc(C#N)[n-]c2c1 | 315 |
| COC(=O)C1=C(C)C=N[N]1 | COC(=O)c1[n-]ncc1C | 322 |
| CS(=O)(=O)C1=C[N]c2cc(CO)ccc21 | CS(=O)(=O)c1c[n-]c2cc(CO)ccc12 | 341 |
| [C]#Cc1cc(C(C)(C)C)cc(C(F)(F)F)n1 | [C-]#Cc1cc(C(C)(C)C)cc(C(F)(F)F)n1 | 354 |
| C=C(COC=CB(O)O)C([O])=O | C=C(COC=CB(O)O)C(=O)[O-] | 395 |